Enthalpies of homolysis, calculated (isolated molecules, 298.15 K, machine-learned potential, ±0.6 kcal/mol)

**C1CCC(SCC2CNC2)C1**

bond	radicals formed	enthalpy of homolysis (kcal/mol)
C-S	[CH]1CCCC1 + [S]CC1CNC1	70.3
C-S	[S]C1CCCC1 + [CH2]C1CNC1	73.0
C-C	[CH2]SC1CCCC1 + [CH]1CNC1	83.7
C-H	C1CC[C](SCC2CNC2)C1 + [H]	89.4
C-H	[CH](SC1CCCC1)C1CNC1 + [H]	92.9
C-H	[CH]1NCC1CSC1CCCC1 + [H]	93.5
N-H	C1CCC(SCC2C[N]C2)C1 + [H]	93.8
C-H	[CH]1CCC(SCC2CNC2)C1 + [H]	96.3
C-H	[CH]1CCCC1SCC1CNC1 + [H]	96.4
C-H	C1CCC(SC[C]2CNC2)C1 + [H]	97.7

**C1CCC(SCN2CCCN2)CC1**

bond	radicals formed	enthalpy of homolysis (kcal/mol)
C-N	[CH2]SC1CCCCC1 + C1C[N]NC1	57.3
C-S	[S]C1CCCCC1 + [CH2]N1CCCN1	69.4
C-S	[CH]1CCCCC1 + [S]CN1CCCN1	73.8
N-H	C1CCC(SCN2CCC[N]2)CC1 + [H]	74.8
C-H	[CH](SC1CCCCC1)N1CCCN1 + [H]	91.7
C-H	C1CC[C](SCN2CCCN2)CC1 + [H]	92.6
C-H	[CH]1CCNN1CSC1CCCCC1 + [H]	93.9
C-H	[CH]1CCN(CSC2CCCCC2)N1 + [H]	95.4
C-H	[CH]1CNN(CSC2CCCCC2)C1 + [H]	98.8
C-H	[CH]1CCCC(SCN2CCCN2)C1 + [H]	99.1
C-H	[CH]1CCC(SCN2CCCN2)CC1 + [H]	99.2
C-H	[CH]1CCCCC1SCN1CCCN1 + [H]	99.8

**C1CCC2(CCCc3nnns3)NNCCCC2C1**

bond	radicals formed	enthalpy of homolysis (kcal/mol)
C-C	C1CCC2CCCNN[C]2C1 + [CH2]CCc1nnns1	79.6
C-C	[CH2]CC12CCCCC1CCCNN2 + [CH2]c1nnns1	81.4
N-H	C1CCC2(CCCc3nnns3)N[N]CCCC2C1 + [H]	83.8
N-H	C1CCC2(CCCc3nnns3)[N]NCCCC2C1 + [H]	85.6
C-H	[CH](CCC12CCCCC1CCCNN2)c1nnns1 + [H]	89.3
C-H	[CH]1CCC2CCCCC2(CCCc2nnns2)NN1 + [H]	90.5
C-C	[CH2]C12CCCCC1CCCNN2 + [CH2]Cc1nnns1	90.6
C-H	C1CCC2(CCCc3nnns3)NNCCC[C]2C1 + [H]	94.7
C-H	[CH]1CCNNC2(CCCc3nnns3)CCCCC12 + [H]	95.5
C-H	[CH]1CNNC2(CCCc3nnns3)CCCCC2C1 + [H]	96.1
C-H	[CH](CCc1nnns1)C12CCCCC1CCCNN2 + [H]	96.7
C-H	[CH](Cc1nnns1)CC12CCCCC1CCCNN2 + [H]	97.6
C-H	[CH]1CCCC2(CCCc3nnns3)NNCCCC12 + [H]	98.2
C-H	[CH]1CCC2(CCCc3nnns3)NNCCCC2C1 + [H]	98.7
C-H	[CH]1CCC2CCCNNC2(CCCc2nnns2)C1 + [H]	99.0
C-H	[CH]1CCCC2CCCNNC12CCCc1nnns1 + [H]	99.0
C-C	[CH2]CCC12CCCCC1CCCNN2 + [c]1nnns1	110.6